Conformers (computed, isolated molecules, atoms numbered as in the SMILES, hydrogens last, machine-learned potential, ±0.1 kcal/mol)

**N#C[C@@H](Nc1cccs1)C(=O)O**

| conformer | shape | relative energy (kcal/mol) |
| --- | --- | --- |
| 1 | C2-C3-N4-C5 -59°; C3-N4-C5-C6 -10°; C2-C3-C10-O11 -102°; C3-C10-O12-H18 -176° | 0.00 |
| 2 | C2-C3-N4-C5 -166°; C3-N4-C5-C6 -97°; C2-C3-C10-O11 -102°; C3-C10-O12-H18 -178° | 0.41 |
| 3 | C2-C3-N4-C5 69°; C3-N4-C5-C6 -13°; C2-C3-C10-O11 -166°; C3-C10-O12-H18 177° | 2.19 |
| 4 | C2-C3-N4-C5 73°; C3-N4-C5-C6 -16°; C2-C3-C10-O11 8°; C3-C10-O12-H18 180° | 2.19 |
| 5 | C2-C3-N4-C5 54°; C3-N4-C5-C6 13°; C2-C3-C10-O11 25°; C3-C10-O12-H18 9° | 2.20 |

**N#CC[C@@H](NBr)C(=O)O**

| conformer | shape | relative energy (kcal/mol) |
| --- | --- | --- |
| 1 | C2-C3-C4-N5 54°; C3-C4-N5-Br6 53°; C3-C4-C7-O8 24°; C4-C7-O9-H14 7° | 0.00 |
| 2 | C2-C3-C4-N5 179°; C3-C4-N5-Br6 -173°; C3-C4-C7-O8 -76°; C4-C7-O9-H14 -177° | 0.37 |
| 3 | C2-C3-C4-N5 61°; C3-C4-N5-Br6 71°; C3-C4-C7-O8 7°; C4-C7-O9-H14 179° | 0.39 |
| 4 | C2-C3-C4-N5 -49°; C3-C4-N5-Br6 -71°; C3-C4-C7-O8 31°; C4-C7-O9-H14 5° | 0.77 |
| 5 | C2-C3-C4-N5 57°; C3-C4-N5-Br6 65°; C3-C4-C7-O8 -159°; C4-C7-O9-H14 177° | 1.03 |

**N#CC[C@@H](NCF)C(=O)O**

| conformer | shape | relative energy (kcal/mol) |
| --- | --- | --- |
| 1 | C2-C3-C4-N5 -51°; C3-C4-N5-C6 -87°; C4-N5-C6-F7 60°; C3-C4-C8-O9 35°; C4-C8-O10-H17 5°; hydrogen bond O10-H···N5 1.99 Å | 0.00 |
| 2 | C2-C3-C4-N5 179°; C3-C4-N5-C6 -159°; C4-N5-C6-F7 -59°; C3-C4-C8-O9 -69°; C4-C8-O10-H17 -178° | 0.44 |
| 3 | C2-C3-C4-N5 -57°; C3-C4-N5-C6 -76°; C4-N5-C6-F7 64°; C3-C4-C8-O9 67°; C4-C8-O10-H17 176° | 0.88 |
| 4 | C2-C3-C4-N5 62°; C3-C4-N5-C6 -160°; C4-N5-C6-F7 -61°; C3-C4-C8-O9 95°; C4-C8-O10-H17 179° | 1.16 |
| 5 | C2-C3-C4-N5 168°; C3-C4-N5-C6 -79°; C4-N5-C6-F7 -60°; C3-C4-C8-O9 5°; C4-C8-O10-H17 -180° | 2.45 |

**N#CC[C@@H](NCN)C(=O)O**

| conformer | shape | relative energy (kcal/mol) |
| --- | --- | --- |
| 1 | C2-C3-C4-N5 62°; C3-C4-N5-C6 -138°; C4-N5-C6-N7 -63°; N5-C6-N7-H17 146°; C3-C4-C8-O9 2°; hydrogen bond O10-H···N7 1.77 Å | 0.00 |
| 2 | C2-C3-C4-N5 57°; C3-C4-N5-C6 38°; C4-N5-C6-N7 57°; N5-C6-N7-H17 73°; C3-C4-C8-O9 27°; hydrogen bond O10-H···N5 1.98 Å | 0.96 |
| 3 | C2-C3-C4-N5 -48°; C3-C4-N5-C6 -76°; C4-N5-C6-N7 -66°; N5-C6-N7-H17 166°; C3-C4-C8-O9 31°; hydrogen bond O10-H···N5 1.96 Å | 1.32 |
| 4 | C2-C3-C4-N5 51°; C3-C4-N5-C6 46°; C4-N5-C6-N7 68°; N5-C6-N7-H17 88°; C3-C4-C8-O9 84°; hydrogen bond O10-H···N7 1.71 Å | 3.10 |
| 5 | C2-C3-C4-N5 -52°; C3-C4-N5-C6 -152°; C4-N5-C6-N7 178°; N5-C6-N7-H17 72°; C3-C4-C8-O9 74°; hydrogen bond O10-H···N5 1.95 Å | 3.88 |

**N#CC[C@@H](NCl)C(=O)O**

| conformer | shape | relative energy (kcal/mol) |
| --- | --- | --- |
| 1 | C2-C3-C4-N5 -61°; C3-C4-N5-Cl6 -166°; C3-C4-C7-O8 -105°; C4-C7-O9-H14 -178° | 0.00 |
| 2 | C2-C3-C4-N5 62°; C3-C4-N5-Cl6 70°; C3-C4-C7-O8 8°; C4-C7-O9-H14 180° | 0.12 |
| 3 | C2-C3-C4-N5 179°; C3-C4-N5-Cl6 -174°; C3-C4-C7-O8 -75°; C4-C7-O9-H14 -177° | 0.23 |
| 4 | C2-C3-C4-N5 66°; C3-C4-N5-Cl6 -170°; C3-C4-C7-O8 -91°; C4-C7-O9-H14 -177° | 0.61 |
| 5 | C2-C3-C4-N5 160°; C3-C4-N5-Cl6 66°; C3-C4-C7-O8 -168°; C4-C7-O9-H14 178° | 0.68 |

**N#CC[C@@H](NF)C(=O)O**

| conformer | shape | relative energy (kcal/mol) |
| --- | --- | --- |
| 1 | C2-C3-C4-N5 66°; C3-C4-N5-F6 72°; C3-C4-C7-O8 10°; C4-C7-O9-H14 180° | 0.00 |
| 2 | C2-C3-C4-N5 162°; C3-C4-N5-F6 66°; C3-C4-C7-O8 -165°; C4-C7-O9-H14 178° | 0.29 |
| 3 | C2-C3-C4-N5 56°; C3-C4-N5-F6 56°; C3-C4-C7-O8 4°; C4-C7-O9-H14 -180° | 0.72 |
| 4 | C2-C3-C4-N5 67°; C3-C4-N5-F6 -174°; C3-C4-C7-O8 -89°; C4-C7-O9-H14 -178° | 1.11 |
| 5 | C2-C3-C4-N5 169°; C3-C4-N5-F6 -74°; C3-C4-C7-O8 4°; C4-C7-O9-H14 180° | 1.24 |